Computed geometry (isolated molecules, Å, at the energy minimum)

CC(=O)OC[C@H](CO)C(C)C, C8H16O3

Rotational constants (GHz): 1.476, 0.761, 0.593

27
CC(=O)OC[C@H](CO)C(C)C
C 1.05 -2.69 2.14
C 0.82 -2.23 0.74
O 1.53 -2.52 -0.20
O -0.29 -1.49 0.64
C -0.68 -1.04 -0.68
C -0.20 0.38 -0.96
C 1.32 0.41 -1.19
O 1.75 -0.50 -2.18
C -0.63 1.38 0.13
C -2.12 1.30 0.41
C -0.26 2.81 -0.25
H 2.12 -2.80 2.32
H 0.58 -3.67 2.26
H 0.61 -2.01 2.86
H -1.76 -1.09 -0.67
H -0.29 -1.73 -1.42
H -0.68 0.66 -1.90
H 1.61 1.40 -1.54
H 1.84 0.24 -0.24
H 1.81 -1.36 -1.75
H -0.10 1.12 1.05
H -2.42 0.34 0.83
H -2.70 1.48 -0.50
H -2.41 2.07 1.14
H -0.63 3.51 0.50
H 0.82 2.96 -0.33
H -0.70 3.08 -1.21

CC(=O)OC[C@H](CO)CCl, C6H11ClO3

Rotational constants (GHz): 1.527, 0.764, 0.599

21
CC(=O)OC[C@H](CO)CCl
C 2.30 -0.75 -1.85
C 1.43 0.23 -1.13
O 1.82 1.17 -0.49
O 0.14 -0.09 -1.28
C -0.84 0.80 -0.70
C -1.33 0.35 0.67
C -0.44 0.77 1.84
O 0.78 0.06 1.91
C -1.61 -1.14 0.73
Cl -2.86 -1.63 -0.45
H 2.13 -1.75 -1.45
H 3.34 -0.47 -1.73
H 2.04 -0.77 -2.91
H -1.67 0.77 -1.41
H -0.43 1.81 -0.66
H -2.28 0.88 0.82
H -0.26 1.84 1.79
H -0.97 0.56 2.77
H 1.40 0.50 1.31
H -1.98 -1.41 1.71
H -0.72 -1.71 0.51

CC(=O)OCCCO, C5H10O3

Rotational constants (GHz): 3.319, 1.447, 1.192

18
CC(=O)OCCCO
C -2.01 1.40 1.33
C -1.27 0.68 0.24
O -1.03 1.15 -0.85
O -0.91 -0.54 0.63
C -0.22 -1.37 -0.33
C 1.28 -1.28 -0.16
C 1.86 0.09 -0.47
O 1.59 0.50 -1.80
H -1.35 1.52 2.19
H -2.86 0.81 1.65
H -2.33 2.37 0.97
H -0.53 -1.08 -1.33
H -0.58 -2.38 -0.13
H 1.72 -2.01 -0.84
H 1.55 -1.57 0.86
H 2.94 0.05 -0.37
H 1.49 0.83 0.24
H 0.68 0.82 -1.81